Bond dissociation enthalpy by substituent (computed, gas phase, 298.15 K, machine-learned potential, ±2 kJ/mol):

substituent     molecule                      product                              bond dissociation enthalpy (kJ/mol)
4-fluorophenyl  Cc1ccc(C(=O)Cc2ccc(F)cc2)cc1  Cc1ccc([C]=O)cc1 + [CH2]c1ccc(F)cc1  300
4-pyridyl       Cc1ccc(C(=O)Cc2ccncc2)cc1     Cc1ccc([C]=O)cc1 + [CH2]c1ccncc1     302
chloro          Cc1ccc(C(=O)CCl)cc1           Cc1ccc([C]=O)cc1 + [CH2]Cl           332
acetoxy         CC(=O)OCC(=O)c1ccc(C)cc1      [CH2]OC(C)=O + Cc1ccc([C]=O)cc1      342
cyclobutyl      Cc1ccc(C(=O)CC2CCC2)cc1       Cc1ccc([C]=O)cc1 + [CH2]C1CCC1       349
methylsulfinyl  Cc1ccc(C(=O)CS(C)=O)cc1       Cc1ccc([C]=O)cc1 + [CH2]S(C)=O       349
H               CC(=O)c1ccc(C)cc1             [CH3] + Cc1ccc([C]=O)cc1             354
methylsulfonyl  Cc1ccc(C(=O)CS(C)(=O)=O)cc1   Cc1ccc([C]=O)cc1 + [CH2]S(C)(=O)=O   358

substituent        molecule                      product                             bond dissociation enthalpy (kJ/mol)
dimethylphosphino  C=CP(C)C                      [CH]=CP(C)C + [H]                   457
bromo              C=CBr                         [CH]=CBr + [H]                      461
methylsulfinyl     C=CS(C)=O                     [CH]=CS(C)=O + [H]                  463
4-aminophenyl      C=Cc1ccc(N)cc1                [CH]=Cc1ccc(N)cc1 + [H]             464
4-fluorophenyl     C=Cc1ccc(F)cc1                [CH]=Cc1ccc(F)cc1 + [H]             464
4-methylphenyl     C=Cc1ccc(C)cc1                [CH]=Cc1ccc(C)cc1 + [H]             464
4-nitrophenyl      C=Cc1ccc([N+](=O)[O-])cc1     [CH]=Cc1ccc([N+](=O)[O-])cc1 + [H]  464
cyclobutyl         C=CC1CCC1 (vinylcyclobutane)  [CH]=CC1CCC1 + [H]                  465
allyl              C=CCC=C                       [CH]=CCC=C + [H]                    465
methoxymethyl      C=CCOC                        [CH]=CCOC + [H]                     465
mercapto           C=CS                          [CH]=CS + [H]                       465
benzyl             C=CCc1ccccc1 (allylbenzene)   [CH]=CCc1ccccc1 + [H]               466
chloro             C=CCl (vinyl chloride)        [CH]=CCl + [H]                      469
oxiranyl           C=CC1CO1 (vinyloxirane)       [CH]=CC1CO1 + [H]                   470
cyanomethyl        C=CCC#N                       [CH]=CCC#N + [H]                    470
amino              C=CN                          [CH]=CN + [H]                       472
propynyl           C=CC#CC                       [CH]=CC#CC + [H]                    472
nitro              C=C[N+](=O)[O-]               [CH]=C[N+](=O)[O-] + [H]            477
acetoxy            C=COC(C)=O (vinyl acetate)    [CH]=COC(C)=O + [H]                 477
trifluoromethoxy   C=COC(F)(F)F                  [CH]=COC(F)(F)F + [H]               481

substituent      molecule                     product                             bond dissociation enthalpy (kJ/mol)
vinyl            C=CCS(=O)(=O)NCC1CC1         [CH2]C=C + O=[S](=O)NCC1CC1         252
ethynyl          C#CCS(=O)(=O)NCC1CC1         C#C[CH2] + O=[S](=O)NCC1CC1         256
cyano            N#CCS(=O)(=O)NCC1CC1         [CH2]C#N + O=[S](=O)NCC1CC1         264
phenyl           O=S(=O)(Cc1ccccc1)NCC1CC1    O=[S](=O)NCC1CC1 + [CH2]c1ccccc1    267
formyl           O=CCS(=O)(=O)NCC1CC1         [CH2]C=O + O=[S](=O)NCC1CC1         273
methylthio       CSCS(=O)(=O)NCC1CC1          [CH2]SC + O=[S](=O)NCC1CC1          281
mercapto         O=S(=O)(CS)NCC1CC1           O=[S](=O)NCC1CC1 + [CH2]S           284
methoxy          COCS(=O)(=O)NCC1CC1          [CH2]OC + O=[S](=O)NCC1CC1          286
methoxycarbonyl  COC(=O)CS(=O)(=O)NCC1CC1     [CH2]C(=O)OC + O=[S](=O)NCC1CC1     289
amino            NCS(=O)(=O)NCC1CC1           [CH2]N + O=[S](=O)NCC1CC1           289
bromo            O=S(=O)(CBr)NCC1CC1          O=[S](=O)NCC1CC1 + [CH2]Br          293
hydroxy          O=S(=O)(CO)NCC1CC1           O=[S](=O)NCC1CC1 + [CH2]O           294
acetoxy          CC(=O)OCS(=O)(=O)NCC1CC1     [CH2]OC(C)=O + O=[S](=O)NCC1CC1     295
trifluoromethyl  O=S(=O)(CC(F)(F)F)NCC1CC1    O=[S](=O)NCC1CC1 + [CH2]C(F)(F)F    296
carbamoyl        NC(=O)CS(=O)(=O)NCC1CC1      [CH2]C(N)=O + O=[S](=O)NCC1CC1      301
cyclopropyl      O=S(=O)(CC1CC1)NCC1CC1       O=[S](=O)NCC1CC1 + [CH2]C1CC1       302
isopropyl        CC(C)CS(=O)(=O)NCC1CC1       [CH2]C(C)C + O=[S](=O)NCC1CC1       311
aminomethyl      NCCS(=O)(=O)NCC1CC1          [CH2]CN + O=[S](=O)NCC1CC1          315
methylsulfonyl   CS(=O)(=O)CS(=O)(=O)NCC1CC1  [CH2]S(C)(=O)=O + O=[S](=O)NCC1CC1  319
benzyl           O=S(=O)(CCc1ccccc1)NCC1CC1   O=[S](=O)NCC1CC1 + [CH2]Cc1ccccc1   321